Computed electron affinities of radicals (isolated molecules, 298.15 K, ±0.02 eV)

radical,anion,electron affinity (eV)
CSC1CCCC(C[NH])O1,CSC1CCCC(C[NH-])O1,0.973